## Calculated conformers (isolated molecules, atoms numbered as in the SMILES, hydrogens last, from a machine-learned potential, ±0.4 kJ/mol)

### CC[C@H](NC(=O)c1ccccc1)C(=O)O

| conformer | shape | energy above the lowest (kJ/mol) |
| --- | --- | --- |
| 1 | C1-C2-C3-N4 63°; C2-C3-N4-C5 82°; C3-N4-C5-O6 -5°; N4-C5-C7-C8 20°; C2-C3-C13-O14 120° | 0.0 |
| 2 | C1-C2-C3-N4 -60°; C2-C3-N4-C5 102°; C3-N4-C5-O6 -8°; N4-C5-C7-C8 20°; C2-C3-C13-O14 110° | 2.6 |
| 3 | C1-C2-C3-N4 -65°; C2-C3-N4-C5 156°; C3-N4-C5-O6 8°; N4-C5-C7-C8 157°; C2-C3-C13-O14 4°; hydrogen bond O15-H···O6 1.76 Å | 5.1 |
| 4 | C1-C2-C3-N4 -65°; C2-C3-N4-C5 154°; C3-N4-C5-O6 -10°; N4-C5-C7-C8 -160°; C2-C3-C13-O14 104° | 8.1 |
| 5 | C1-C2-C3-N4 -57°; C2-C3-N4-C5 -55°; C3-N4-C5-O6 -11°; N4-C5-C7-C8 153°; C2-C3-C13-O14 -102°; hydrogen bond O15-H···O6 1.69 Å | 8.7 |

### CC[C@H](NC(=O)c1ccccc1)C(=O)OC

| conformer | shape | energy above the lowest (kJ/mol) |
| --- | --- | --- |
| 1 | C1-C2-C3-N4 64°; C2-C3-N4-C5 81°; C3-N4-C5-O6 -5°; N4-C5-C7-C8 -160°; C2-C3-C13-O14 119° | 0.0 |
| 2 | C1-C2-C3-N4 -60°; C2-C3-N4-C5 103°; C3-N4-C5-O6 -10°; N4-C5-C7-C8 -16°; C2-C3-C13-O14 106° | 3.8 |
| 3 | C1-C2-C3-N4 -169°; C2-C3-N4-C5 80°; C3-N4-C5-O6 -1°; N4-C5-C7-C8 18°; C2-C3-C13-O14 102° | 5.7 |
| 4 | C1-C2-C3-N4 -177°; C2-C3-N4-C5 179°; C3-N4-C5-O6 -9°; N4-C5-C7-C8 21°; C2-C3-C13-O14 80° | 9.4 |
| 5 | C1-C2-C3-N4 63°; C2-C3-N4-C5 78°; C3-N4-C5-O6 -1°; N4-C5-C7-C8 -23°; C2-C3-C13-O14 -63° | 10.3 |

### CC[C@H](NC(=O)c1ccccc1)C(C)(C)C

| conformer | shape | energy above the lowest (kJ/mol) |
| --- | --- | --- |
| 1 | C1-C2-C3-N4 -64°; C2-C3-N4-C5 122°; C3-N4-C5-O6 3°; N4-C5-C7-C8 -26°; C2-C3-C13-C14 -58° | 0.0 |
| 2 | C1-C2-C3-N4 64°; C2-C3-N4-C5 95°; C3-N4-C5-O6 4°; N4-C5-C7-C8 -23°; C2-C3-C13-C14 -161° | 11.3 |
| 3 | C1-C2-C3-N4 -51°; C2-C3-N4-C5 -43°; C3-N4-C5-O6 -3°; N4-C5-C7-C8 154°; C2-C3-C13-C14 -175° | 11.3 |
| 4 | C1-C2-C3-N4 -133°; C2-C3-N4-C5 128°; C3-N4-C5-O6 1°; N4-C5-C7-C8 -156°; C2-C3-C13-C14 -173° | 12.1 |
| 5 | C1-C2-C3-N4 64°; C2-C3-N4-C5 93°; C3-N4-C5-O6 1°; N4-C5-C7-C8 -156°; C2-C3-C13-C14 -161° | 12.2 |

### CC[C@H](NC(=O)c1ccccc1)OC

| conformer | shape | energy above the lowest (kJ/mol) |
| --- | --- | --- |
| 1 | C1-C2-C3-N4 -64°; C2-C3-N4-C5 139°; C3-N4-C5-O6 -3°; N4-C5-C7-C8 -158°; C2-C3-O13-C14 -171° | 0.0 |
| 2 | C1-C2-C3-N4 -178°; C2-C3-N4-C5 137°; C3-N4-C5-O6 -4°; N4-C5-C7-C8 -26°; C2-C3-O13-C14 -170° | 0.4 |
| 3 | C1-C2-C3-N4 -179°; C2-C3-N4-C5 149°; C3-N4-C5-O6 149°; N4-C5-C7-C8 -41°; C2-C3-O13-C14 -171° | 13.8 |
| 4 | C1-C2-C3-N4 -64°; C2-C3-N4-C5 116°; C3-N4-C5-O6 -8°; N4-C5-C7-C8 19°; C2-C3-O13-C14 -77° | 13.9 |
| 5 | C1-C2-C3-N4 179°; C2-C3-N4-C5 152°; C3-N4-C5-O6 -3°; N4-C5-C7-C8 20°; C2-C3-O13-C14 63° | 16.4 |

### CC[C@H](NC(=O)c1ccccc1)OC(C)=O

| conformer | shape | energy above the lowest (kJ/mol) |
| --- | --- | --- |
| 1 | C1-C2-C3-N4 179°; C2-C3-N4-C5 137°; C3-N4-C5-O6 -9°; N4-C5-C7-C8 -23°; C2-C3-O13-C14 71° | 0.0 |
| 2 | C1-C2-C3-N4 179°; C2-C3-N4-C5 147°; C3-N4-C5-O6 -8°; N4-C5-C7-C8 19°; C2-C3-O13-C14 70°; hydrogen bond N4-H···O16 2.25 Å | 0.7 |
| 3 | C1-C2-C3-N4 -54°; C2-C3-N4-C5 -50°; C3-N4-C5-O6 18°; N4-C5-C7-C8 29°; C2-C3-O13-C14 -168° | 2.2 |
| 4 | C1-C2-C3-N4 -68°; C2-C3-N4-C5 157°; C3-N4-C5-O6 -7°; N4-C5-C7-C8 -23°; C2-C3-O13-C14 -85° | 4.2 |
| 5 | C1-C2-C3-N4 59°; C2-C3-N4-C5 154°; C3-N4-C5-O6 -7°; N4-C5-C7-C8 154°; C2-C3-O13-C14 -85° | 6.3 |